# Computed conformers (gas phase, atoms numbered as in the SMILES, hydrogens last, ±0.4 kJ/mol)

## C(=C/[C@@H]1CCc2ncccc21)/c1ccn[nH]1

conformer: shape | ΔE (kJ/mol)
1: C1-C2-C3-C4 -146°; C2-C1-C12-C13 -24° | 0.0
2: C1-C2-C3-C4 -148°; C2-C1-C12-C13 157° | 1.8
3: C1-C2-C3-C4 -104°; C2-C1-C12-C13 27° | 3.4
4: C1-C2-C3-C4 -108°; C2-C1-C12-C13 -149° | 5.6
5: C1-C2-C3-C4 -93°; C2-C1-C12-C13 23° | 5.8

## C(=C/[C@@H]1CCc2ncncc2C1)/O/N=C/c1nnco1

1: C1-C2-C3-C4 -102°; C2-C1-O13-N14 -176°; C1-O13-N14-C15 178°; N14-C15-C16-N17 178° | 0.0
2: C1-C2-C3-C4 -145°; C2-C1-O13-N14 178°; C1-O13-N14-C15 -180°; N14-C15-C16-N17 179° | 1.9
3: C1-C2-C3-C4 100°; C2-C1-O13-N14 -176°; C1-O13-N14-C15 174°; N14-C15-C16-N17 180° | 3.0
4: C1-C2-C3-C4 59°; C2-C1-O13-N14 -179°; C1-O13-N14-C15 179°; N14-C15-C16-N17 -180° | 3.4

## C(=C/[C@@H]1CCc2ncncc2C1)/O/N=C\c1nnco1

1: C1-C2-C3-C4 -101°; C2-C1-O13-N14 -174°; C1-O13-N14-C15 179°; N14-C15-C16-N17 2° | 0.0
2: C1-C2-C3-C4 -163°; C2-C1-O13-N14 169°; C1-O13-N14-C15 178°; N14-C15-C16-N17 -6° | 0.1
3: C1-C2-C3-C4 -131°; C2-C1-O13-N14 177°; C1-O13-N14-C15 -180°; N14-C15-C16-N17 2° | 0.6
4: C1-C2-C3-C4 131°; C2-C1-O13-N14 -167°; C1-O13-N14-C15 -179°; N14-C15-C16-N17 11° | 0.7
5: C1-C2-C3-C4 -88°; C2-C1-O13-N14 -176°; C1-O13-N14-C15 180°; N14-C15-C16-N17 179° | 1.4

## C(=N/O/C=C/[C@@H]1CCc2ncncc2C1)/c1nnco1

1: C1-N2-O3-C4 -179°; N2-O3-C4-C5 179°; C4-C5-C6-C7 123°; N2-C1-C16-N17 180° | 0.0
2: C1-N2-O3-C4 178°; N2-O3-C4-C5 -4°; C4-C5-C6-C7 -123°; N2-C1-C16-N17 180° | 0.5
3: C1-N2-O3-C4 180°; N2-O3-C4-C5 179°; C4-C5-C6-C7 121°; N2-C1-C16-N17 -178° | 0.5
4: C1-N2-O3-C4 179°; N2-O3-C4-C5 -177°; C4-C5-C6-C7 -118°; N2-C1-C16-N17 2° | 2.5
5: C1-N2-O3-C4 180°; N2-O3-C4-C5 1°; C4-C5-C6-C7 124°; N2-C1-C16-N17 -180° | 3.5

## C(=C/[C@H]1CCCSC1)/[C@@H]1CCc2ncnnc2C1

1: C1-C2-C3-C4 116°; C2-C1-C9-C10 -123°; C2 on C3 equatorial | 0.0
2: C1-C2-C3-C4 132°; C2-C1-C9-C10 -93°; C2 on C3 equatorial | 2.5
3: C1-C2-C3-C4 125°; C2-C1-C9-C10 60°; C2 on C3 equatorial | 8.8
4: C1-C2-C3-C4 -62°; C2-C1-C9-C10 -124°; C2 on C3 equatorial | 9.5
5: C1-C2-C3-C4 -10°; C2-C1-C9-C10 -135°; C2 on C3 equatorial | 15.2

## C(=C\[C@H]1CCCSC1)/[C@@H]1CCc2ncnnc2C1

1: C1-C2-C3-C4 112°; C2-C1-C9-C10 4°; C2 on C3 axial | 0.0
2: C1-C2-C3-C4 113°; C2-C1-C9-C10 126°; C2 on C3 axial | 0.1
3: C1-C2-C3-C4 15°; C2-C1-C9-C10 120°; C2 on C3 axial | 3.3
4: C1-C2-C3-C4 17°; C2-C1-C9-C10 4°; C2 on C3 axial | 4.3